**Conformers of OC[C@]12CCC[C@H](/N=N/c3ccncc3)[C@@H]1CCOC2, computed (gas phase, atoms numbered as in the SMILES, hydrogens last, ±0.1 kcal/mol)**

| conformer | shape | ΔE (kcal/mol) |
| --- | --- | --- |
| 1 | H21-O1-C2-C3 44°; O1-C2-C3-C4 179°; C6-C7-N8-N9 14°; N8-N9-C10-C11 -152°; C2 on C3 axial; C20 on C3 equatorial; N8 on C7 axial; C17 on C16 equatorial; C2 on C3 axial; C4 on C3 equatorial; C7 on C16 equatorial; hydrogen bond O1-H···O19 1.98 Å | 0.00 |
| 2 | H21-O1-C2-C3 -81°; O1-C2-C3-C4 -72°; C6-C7-N8-N9 127°; N8-N9-C10-C11 -16°; C2 on C3 axial; C20 on C3 equatorial; N8 on C7 axial; C17 on C16 equatorial; C2 on C3 axial; C4 on C3 equatorial; C7 on C16 equatorial | 0.05 |
| 3 | H21-O1-C2-C3 -81°; O1-C2-C3-C4 -72°; C6-C7-N8-N9 121°; N8-N9-C10-C11 163°; C2 on C3 axial; C20 on C3 equatorial; N8 on C7 axial; C17 on C16 equatorial; C2 on C3 axial; C4 on C3 equatorial; C7 on C16 equatorial | 0.07 |
| 4 | H21-O1-C2-C3 -164°; O1-C2-C3-C4 -55°; C6-C7-N8-N9 129°; N8-N9-C10-C11 -169°; C2 on C3 axial; C20 on C3 equatorial; N8 on C7 axial; C17 on C16 equatorial; C2 on C3 axial; C4 on C3 equatorial; C7 on C16 equatorial | 0.49 |
| 5 | H21-O1-C2-C3 81°; O1-C2-C3-C4 -58°; C6-C7-N8-N9 133°; N8-N9-C10-C11 15°; C2 on C3 axial; C20 on C3 equatorial; N8 on C7 axial; C17 on C16 equatorial; C2 on C3 axial; C4 on C3 equatorial; C7 on C16 equatorial | 1.33 |